# Proton affinities, computed (isolated molecules, 298.15 K, ±2 kJ/mol)

## NC(O)C(=O)OCC1CC1

| ion formed | atom | proton affinity (kJ/mol) |
| --- | --- | --- |
| [NH3+]C(O)C(=O)OCC1CC1 | N | 898 |
| NC(O)C(=[OH+])OCC1CC1 | O | 861 |

## CC(=O)CC#CCNC(C)=O

| ion formed | atom | proton affinity (kJ/mol) |
| --- | --- | --- |
| CC(=O)CC#CCNC(C)=[OH+] | O | 938 |
| CC(=O)NCC#CCC(C)=[OH+] | O | 921 |

## C=CC=C(C#N)C=O

| ion formed | atom | proton affinity (kJ/mol) |
| --- | --- | --- |
| C=CC=C(C#N)C=[OH+] | O | 797 |
| C=CC=C(C#[NH+])C=O | N | 792 |

## FC(F)(F)c1cccnc1-c1ccc(Cl)cc1

| ion formed | atom | proton affinity (kJ/mol) |
| --- | --- | --- |
| FC(F)(F)c1ccc[nH+]c1-c1ccc(Cl)cc1 | N | 918 |

## O=C(C=CCF)OCc1ccc([N+](=O)[O-])cc1

| ion formed | atom | proton affinity (kJ/mol) |
| --- | --- | --- |
| O=[N+]([O-])c1ccc(COC(=[OH+])C=CCF)cc1 | O | 822 |
| O=C(C=CCF)[OH+]Cc1ccc([N+](=O)[O-])cc1 | O | 756 |

## N#CCCC(=O)CCO

| ion formed | atom | proton affinity (kJ/mol) |
| --- | --- | --- |
| N#CCCC(=[OH+])CCO | O | 843 |
| N#CCCC(=O)CC[OH2+] | O | 839 |
| [NH+]#CCCC(=O)CCO | N | 801 |

## C=CN(C)Cc1ccc(C#N)cc1

| ion formed | atom | proton affinity (kJ/mol) |
| --- | --- | --- |
| C=C[NH+](C)Cc1ccc(C#N)cc1 | N | 904 |
| C=CN(C)Cc1ccc(C#[NH+])cc1 | N | 830 |